Distorted molecules: computed forces (meV/Å, ±9) and positions (Å); atoms in the order of the SMILES, hydrogens last

# CC(C)(C)/C=N/C(=O)CC1CC1

Energy above the relaxed shape: 2582 meV

29
forces, positions
C -735 -6557 808 2.391 -0.604 -1.208
C 737 1453 3027 2.011 -0.510 0.214
C -3425 -543 -3407 3.236 0.058 1.164
C 49 978 1581 1.576 -1.820 0.876
C -835 -256 536 0.921 0.500 0.394
N 3674 -3543 -775 0.264 1.091 -0.529
C -2949 7055 1314 -0.700 1.882 -0.200
O -607 -2737 -1026 -0.493 2.973 0.424
C 4659 -2829 -4993 -2.036 1.622 -0.856
C -2452 34 754 -2.365 0.194 -0.754
C -1265 4829 645 -3.824 -0.232 -0.615
C 1002 680 1616 -2.948 -0.265 0.535
H 1378 1240 227 1.520 -1.128 -1.744
H -955 647 -200 3.264 -1.334 -1.245
H 896 3893 -1996 2.739 0.243 -1.576
H -790 575 2262 2.907 0.191 2.125
H 2383 -2099 -93 3.988 -0.618 1.121
H 939 2006 -321 3.487 0.921 0.651
H -1230 -498 -254 0.792 -2.257 0.318
H 804 -520 19 2.384 -2.512 0.833
H 153 -131 -2039 1.321 -1.687 2.002
H 305 -130 -20 0.568 0.673 1.421
H -3948 3504 2133 -2.756 2.230 -0.636
H 237 -259 2642 -1.922 1.827 -2.055
H 1186 -1155 -729 -1.785 -0.467 -1.300
H -806 -2796 -1424 -4.216 -1.078 -0.991
H 1510 -1465 -271 -4.613 0.618 -0.576
H 337 -1798 266 -2.591 -1.145 0.956
H -253 422 -281 -3.033 0.450 1.342

# C=C/C=C(/C#CC)C(=O)Br

Energy above the relaxed shape: 10060 meV

17
forces, positions
C 7083 11664 -12807 -1.980 -2.618 1.809
C -11711 -2786 -14319 -0.765 -1.472 1.982
C -415 200 -536 -0.600 -0.789 0.685
C -7331 -2943 -9797 0.357 0.232 0.477
C -662 -13690 22508 0.515 0.796 -0.926
C 1709 11611 -20109 0.473 1.436 -1.770
C -5009 9004 9851 0.821 1.943 -3.090
C 4957 7444 -1392 1.201 0.293 1.422
O 2377 -5378 8715 1.462 -0.235 2.344
Br 441 325 180 2.256 2.083 1.117
H -3777 -6866 11515 -2.201 -3.014 2.554
H 944 -397 2132 -2.550 -2.578 0.804
H 6236 -1557 10773 -0.398 -1.691 2.757
H 1801 747 2836 -1.327 -1.073 -0.256
H -2274 896 -1032 -0.099 2.191 -3.491
H 6330 -6217 -8588 1.218 1.624 -3.819
H -699 -2056 67 1.281 3.029 -2.980

# O=C1[C@@H](F)CC[C@@H]1[N+](=O)[O-]

Energy above the relaxed shape: 601 meV

16
forces, positions
O 41 -17 -95 1.000 1.254 1.911
C -302 -137 -255 0.352 0.743 1.043
C 207 127 -447 -1.074 0.194 1.163
F -15 23 12 -1.909 1.298 1.000
C 441 -482 -948 -1.223 -0.726 -0.024
C -2831 6496 7133 -0.366 -0.125 -1.228
C -15 -795 -877 0.812 0.557 -0.420
N 241 195 141 1.945 -0.417 -0.418
O -10 -54 -11 2.917 -0.165 -1.105
O -8 -35 -15 1.793 -1.424 0.263
H -26 -60 -32 -1.270 -0.241 2.138
H -19 -17 9 -2.267 -0.859 -0.294
H -106 -64 146 -0.792 -1.695 0.224
H 713 -1235 -191 -0.970 0.773 -1.569
H 1705 -3941 -4547 -0.112 -0.721 -1.932
H -18 -4 -23 1.199 1.474 -0.851

# CC#C[C@@H]1N[C@@H]1C1CCC1

Energy above the relaxed shape: 1841 meV

23
forces, positions
C 6276 1104 -1289 -1.556 -2.819 2.298
C 742 2476 -242 -0.844 -1.468 2.135
C -3447 -5219 579 -0.269 -0.357 1.990
C 1357 1440 -346 0.157 0.963 1.840
N -1477 -2573 -2269 -0.662 2.099 1.329
C 1646 2537 3214 0.419 1.481 0.447
C -3050 -3897 -3560 0.224 0.691 -0.699
C 197 1477 20 1.370 -0.167 -1.350
C -4223 -3792 3938 0.802 0.185 -2.787
C -869 -675 -85 0.043 1.324 -2.113
H -1639 520 -996 -0.653 -3.479 2.630
H -655 -588 -276 -1.926 -3.085 1.337
H -2709 149 2313 -2.133 -2.823 3.119
H 498 479 -151 0.760 1.247 2.684
H 687 1305 1173 -1.483 1.579 0.875
H -100 -118 390 1.257 2.170 0.310
H 1744 1581 155 -0.684 -0.081 -0.596
H -165 -1265 -12 1.460 -1.146 -0.963
H -246 262 -151 2.361 0.281 -1.191
H 3170 1137 -3393 1.480 0.323 -3.482
H 1337 1882 893 0.089 -0.691 -3.170
H 941 1721 -182 0.625 2.186 -2.150
H -17 56 273 -0.953 1.538 -2.502

# C=C/C=C(\C(=O)C(F)F)[Si](C)(C)C

Energy above the relaxed shape: 808 meV

27
forces, positions
C -30 11 -66 1.503 3.108 2.084
C 35 48 22 0.834 2.554 1.065
C -27 25 -38 0.763 1.115 0.873
C -45 -39 -76 0.108 0.476 -0.119
C 128 348 705 -0.583 1.275 -1.165
O -276 -77 -7 -0.033 1.788 -2.114
C -833 973 2254 -2.101 1.443 -1.042
F 285 1118 318 -2.689 0.232 -0.864
F 968 -2688 -3615 -2.432 2.370 0.246
Si 37 -23 52 0.119 -1.407 -0.249
C -11 46 -6 -0.245 -1.859 -2.020
C 13 -11 -1 -1.147 -2.135 0.909
C -23 -30 13 1.824 -1.990 0.236
H 14 -18 26 2.019 2.495 2.811
H -5 -31 5 1.549 4.180 2.210
H -23 -8 11 0.328 3.189 0.349
H -1 -12 6 1.296 0.522 1.611
H -201 371 435 -2.522 1.922 -1.923
H 5 -11 -1 0.441 -1.355 -2.703
H -6 -11 -13 -1.262 -1.578 -2.298
H 0 -21 1 -0.145 -2.933 -2.173
H -12 -2 4 -2.151 -1.791 0.667
H 2 6 -5 -1.137 -3.225 0.854
H -7 1 -9 -0.932 -1.850 1.940
H -7 16 -6 1.888 -3.077 0.151
H 15 9 -9 2.588 -1.554 -0.408
H 5 6 -3 2.062 -1.730 1.268

# CC[C@@H](OC(C)=O)C(=O)OC

Energy above the relaxed shape: 583 meV

23
forces, positions
C 6 33 5 0.175 -2.138 -1.916
C -21 -146 -133 0.910 -1.285 -0.893
C -624 -551 -1376 0.084 -0.095 -0.435
O 276 151 36 -1.070 -0.603 0.225
C 1 83 46 -1.987 0.333 0.557
C 32 -15 -9 -3.111 -0.271 1.338
O -12 -18 -40 -1.880 1.491 0.250
C -735 -127 8970 0.885 0.774 0.411
O 315 -27 -5456 0.776 0.744 1.726
O 1110 947 -1962 1.742 1.535 -0.145
C 9 -21 261 2.559 2.372 0.683
H -4 2 -5 -0.075 -1.551 -2.800
H -3 2 10 -0.748 -2.534 -1.499
H 18 -30 -8 0.793 -2.975 -2.231
H 9 -14 -9 1.837 -0.897 -1.318
H -13 43 20 1.173 -1.878 -0.016
H -163 -177 -251 -0.217 0.523 -1.281
H -15 8 -3 -3.875 0.478 1.507
H 8 4 -1 -2.722 -0.628 2.290
H -6 -8 0 -3.522 -1.123 0.803
H -84 -30 -30 3.140 1.766 1.374
H -52 -44 -59 3.207 2.909 0.002
H -51 -64 -9 1.935 3.059 1.248

# C[S@@](=O)N[C@@H](Oc1ccccc1)C(=O)O

Energy above the relaxed shape: 432 meV

26
forces, positions
C 91 -105 -1940 0.441 -2.845 1.394
S 399 380 1215 -1.087 -2.364 2.132
O -455 -123 -1030 -0.700 -2.007 3.534
N -430 887 321 -1.296 -0.977 1.177
C 1864 -1407 1082 -0.502 0.198 1.514
O 246 -354 2263 0.688 0.254 0.741
C -436 981 -1988 0.667 0.438 -0.567
C -1413 -263 1 -0.496 0.566 -1.323
C 1389 107 -795 -0.425 0.811 -2.689
C -2108 -84 1096 0.843 0.945 -3.337
C 759 -152 671 1.970 0.855 -2.576
C 977 -598 607 1.883 0.635 -1.204
C 2339 1225 93 -1.310 1.452 1.429
O -2678 94 -91 -2.480 1.465 1.370
O -1030 -274 -79 -0.533 2.574 1.478
H 266 299 1500 0.272 -3.042 0.281
H -152 -9 -51 1.187 -2.063 1.543
H 136 -490 242 0.753 -3.743 1.887
H -183 -148 -151 -2.268 -0.694 1.262
H -583 192 -1541 -0.110 0.103 2.600
H 812 126 -506 -1.488 0.429 -0.848
H -146 -32 347 -1.301 0.893 -3.321
H 77 86 -872 0.876 1.146 -4.374
H 61 91 -33 2.949 0.936 -3.023
H -392 196 -407 2.785 0.525 -0.584
H 589 -630 44 -1.167 3.325 1.430

# NC/C=C/[SiH3]

Energy above the relaxed shape: 226 meV

14
forces, positions
N 1267 -861 146 -1.054 -2.150 -0.189
C -1747 -596 1908 0.368 -1.754 -0.322
C 2438 -936 -217 0.615 -0.309 -0.131
C 302 2928 441 -0.254 0.628 0.109
Si -96 -788 -69 0.234 2.444 0.343
H 257 169 38 -1.465 -1.929 0.705
H -782 554 -813 -1.588 -1.726 -0.897
H 30 367 -593 0.903 -2.336 0.458
H 297 -471 -791 0.726 -2.043 -1.280
H -196 136 -86 1.681 -0.062 -0.179
H -1781 -550 61 -1.262 0.396 0.204
H 48 48 -61 1.697 2.544 0.202
H 17 -3 -63 -0.445 3.312 -0.637
H -54 4 99 -0.142 2.926 1.682